Reaction enthalpies from bond strengths (computed, gas phase, 298.15 K, bond dissociation enthalpies in kJ/mol, ±2 kJ/mol)

C=Cc1ccc(C2CC2)o1 + [H][H] (hydrogen) → C=Cc1ccco1 (2-vinylfuran) + C1CC1 (cyclopropane); broken C-C in C=Cc1ccc(C2CC2)o1 508.0, H-H in [H][H] (hydrogen) 435.4; formed C-H in C=Cc1ccco1 (2-vinylfuran) 501.1, C-H in C1CC1 (cyclopropane) 454.7; ΔH 943.4 - 955.8 = -12.4 kJ/mol

CCc1cnc(Br)nc1 + C (methane) → Cc1cnc(Br)nc1 + CC (ethane); broken C-C in CCc1cnc(Br)nc1 440.8, C-H in C (methane) 438.0; formed C-C in Cc1cnc(Br)nc1 444.8, C-H in CC (ethane) 422.8; ΔH 878.8 - 867.6 = 11.2 kJ/mol